# Computed bonds broken and formed (isolated molecules, 298.15 K, bond dissociation enthalpies in kcal/mol, machine-learned potential, ±0.5 kcal/mol)

C#CCC=NCC(=C)C + ClCl -> C=C(C)CN=CCCl + C#CCl
Broken: C-C in C#CCC=NCC(=C)C 113.0, Cl-Cl in ClCl 57.8
Formed: C-Cl in C=C(C)CN=CCCl 72.1, C-Cl in C#CCl 109.6
ΔH = 170.8 - 181.7 = -10.9 kcal/mol

N#CCOC(=O)CCN + Br -> N#CCOC(=O)CCBr + N
Broken: C-N in N#CCOC(=O)CCN 87.2, Br-H in Br 87.2
Formed: C-Br in N#CCOC(=O)CCBr 70.2, N-H in N 107.2
ΔH = 174.4 - 177.4 = -3.0 kcal/mol

BrC=CCBr + Br -> BrC=CBr + CBr
Broken: C-C in BrC=CCBr 99.6, Br-H in Br 87.2
Formed: C-Br in BrC=CBr 77.8, C-H in CBr 100.6
ΔH = 186.8 - 178.4 = 8.4 kcal/mol

C=CCCCCCC#N + Cl -> C=CCCC(Cl)CCC#N + [H][H]
Broken: C-H in C=CCCCCCC#N 99.3, Cl-H in Cl 103.0
Formed: C-Cl in C=CCCC(Cl)CCC#N 85.6, H-H in [H][H] 104.1
ΔH = 202.3 - 189.7 = 12.6 kcal/mol

CC(=O)ON=CN + BrBr -> NBr + CC(=O)ON=CBr
Broken: N-C in CC(=O)ON=CN 105.1, Br-Br in BrBr 46.0
Formed: N-Br in NBr 52.1, C-Br in CC(=O)ON=CBr 74.4
ΔH = 151.1 - 126.5 = 24.6 kcal/mol

CCCSCS + O -> OCCCSCS + [H][H]
Broken: C-H in CCCSCS 101.6, O-H in O 118.6
Formed: C-O in OCCCSCS 94.4, H-H in [H][H] 104.1
ΔH = 220.2 - 198.5 = 21.7 kcal/mol